**Proton affinities (calculated, isolated molecules, 298.15 K, from a machine-learned potential, ±0.02 eV)**

FC(F)c1cnn[nH]1

ion formed	atom	proton affinity (eV)
FC(F)c1c[nH+]n[nH]1	N	8.992
FC(F)c1cn[nH+][nH]1	N	8.491

C=CC(N=C=O)OC

ion formed	atom	proton affinity (eV)
C=CC([NH+]=C=O)OC	N	8.304
C=CC(N=C=O)[OH+]C	O	8.209
C=CC(N=C=[OH+])OC	O	7.474